Enthalpies of homolysis (computed, gas phase, 298.15 K, some bonds left out, ±1.8 kJ/mol):

COc1ccc(C2C=N2)cc1:

bond  radicals formed               enthalpy of homolysis (kJ/mol)
C-O   [CH3] + [O]c1ccc(C2C=N2)cc1   264.4
C-H   COc1ccc(C2[C]=N2)cc1 + [H]    390.2
C-H   COc1ccc([C]2C=N2)cc1 + [H]    403.3
C-H   [CH2]Oc1ccc(C2C=N2)cc1 + [H]  408.1
C-O   C[O] + [c]1ccc(C2C=N2)cc1     426.2
C-C   COc1cc[c]cc1 + [CH]1C=N1      459.6
C-H   COc1[c]cc(C2C=N2)cc1 + [H]    470.5
C-H   COc1c[c]c(C2C=N2)cc1 + [H]    472.2

CS(=O)C1C=N1:

bond  radicals formed         enthalpy of homolysis (kJ/mol)
C-S   [CH3] + O=[S]C1C=N1     226.9
C-S   C[S]=O + [CH]1C=N1      241.4
C-H   CS(=O)[C]1C=N1 + [H]    427.4
C-H   [CH2]S(=O)C1C=N1 + [H]  430.5
C-H   CS(=O)C1[C]=N1 + [H]    433.0

C[Si](C)(C)C1C=N1:

bond  radicals formed              enthalpy of homolysis (kJ/mol)
C-H   C[Si](C)(C)[C]1C=N1 + [H]    384.3
C-Si  [CH3] + C[Si](C)C1C=N1       384.3
C-Si  C[Si](C)C + [CH]1C=N1        388.2
C-H   C[Si](C)(C)C1[C]=N1 + [H]    407.8
C-H   [CH2][Si](C)(C)C1C=N1 + [H]  423.2

Cc1ccc(C2C=N2)cc1:

bond  radicals formed              enthalpy of homolysis (kJ/mol)
C-H   [CH2]c1ccc(C2C=N2)cc1 + [H]  372.3
C-H   Cc1ccc(C2[C]=N2)cc1 + [H]    393.9
C-H   Cc1ccc([C]2C=N2)cc1 + [H]    404.3
C-C   [CH3] + [c]1ccc(C2C=N2)cc1   432.9
C-C   Cc1cc[c]cc1 + [CH]1C=N1      457.2
C-H   Cc1[c]cc(C2C=N2)cc1 + [H]    470.6
C-H   Cc1c[c]c(C2C=N2)cc1 + [H]    471.9

FC(F)(F)C1C=N1:

bond  radicals formed         enthalpy of homolysis (kJ/mol)
C-C   F[C](F)F + [CH]1C=N1    427.4
C-H   FC(F)(F)C1[C]=N1 + [H]  437.1
C-H   FC(F)(F)[C]1C=N1 + [H]  443.8
C-F   [F] + F[C](F)C1C=N1     521.1

N#CC1C=N1:

bond  radicals formed    enthalpy of homolysis (kJ/mol)
C-H   N#C[C]1C=N1 + [H]  422.4
C-H   N#CC1[C]=N1 + [H]  425.9
C-C   [C]#N + [CH]1C=N1  510.0

N#CCC1C=N1:

bond  radicals formed       enthalpy of homolysis (kJ/mol)
C-C   [CH2]C#N + [CH]1C=N1  361.8
C-H   N#C[CH]C1C=N1 + [H]   369.1
C-H   N#CCC1[C]=N1 + [H]    423.4
C-H   N#CC[C]1C=N1 + [H]    432.9

N#Cc1ccc(C2C=N2)cc1:

bond  radicals formed              enthalpy of homolysis (kJ/mol)
C-H   N#Cc1ccc(C2[C]=N2)cc1 + [H]  401.4
C-H   N#Cc1ccc([C]2C=N2)cc1 + [H]  401.8
C-C   N#Cc1cc[c]cc1 + [CH]1C=N1    458.8
C-H   N#Cc1c[c]c(C2C=N2)cc1 + [H]  475.5
C-H   N#Cc1[c]cc(C2C=N2)cc1 + [H]  478.8
C-C   [C]#N + [c]1ccc(C2C=N2)cc1   561.5